Calculated electron affinities of radicals (gas phase, 298.15 K, ±2 kJ/mol)

radical,anion,electron affinity (kJ/mol)
[CH2]C(=O)N1CCN(OC)CC1,[CH2-]C(=O)N1CCN(OC)CC1,171
[CH2]C(=O)Oc1cccc(CCC2CC2)c1,[CH2-]C(=O)Oc1cccc(CCC2CC2)c1,211